## Calculated proton affinities (isolated molecules, 298.15 K, machine-learned potential, ±0.02 eV)

### COCCN(C)C=O

| ion formed | atom | proton affinity (eV) |
| --- | --- | --- |
| COCCN(C)C=[OH+] | O | 9.612 |

### NCC1CCCCNC1

| ion formed | atom | proton affinity (eV) |
| --- | --- | --- |
| NCC1CCCC[NH2+]C1 | N | 10.335 |
| [NH3+]CC1CCCCNC1 | N | 10.283 |

### CN(C)CC(=O)NCN

| ion formed | atom | proton affinity (eV) |
| --- | --- | --- |
| C[NH+](C)CC(=O)NCN | N | 10.015 |
| CN(C)CC(=[OH+])NCN | O | 9.749 |
| CN(C)CC(=O)NC[NH3+] | N | 9.714 |

### CCNCC=O

| ion formed | atom | proton affinity (eV) |
| --- | --- | --- |
| CC[NH2+]CC=O | N | 9.649 |

### N#CC(=C=O)CCF

| ion formed | atom | proton affinity (eV) |
| --- | --- | --- |
| [NH+]#CC(=C=O)CCF | N | 8.398 |
| N#CC(=C=[OH+])CCF | O | 6.538 |

### CNc1csc(F)n1

| ion formed | atom | proton affinity (eV) |
| --- | --- | --- |
| CNc1csc(F)[nH+]1 | N | 9.089 |
| C[NH2+]c1csc(F)n1 | N | 9.082 |

### O=C(O)CCC=S

| ion formed | atom | proton affinity (eV) |
| --- | --- | --- |
| OC(=[OH+])CCC=S | O | 8.753 |

### O=Cc1n[nH]c(O)n1

| ion formed | atom | proton affinity (eV) |
| --- | --- | --- |
| O=Cc1n[nH]c(O)[nH+]1 | N | 8.951 |
| O=Cc1nc(O)[nH][nH+]1 | N | 8.740 |
| Oc1nc(C=[OH+])n[nH]1 | O | 8.572 |
| O=Cc1n[nH]c([OH2+])n1 | O | 6.401 |